**Geometry, computed (isolated molecules, Å, at the energy minimum)**

C#CNc1ccc(C#CC=C)cc1O[C@@H]1CSCCC[C@@H](N)C1, C19H22N2OS:

45
C#CNc1ccc(C#CC=C)cc1O[C@@H]1CSCCC[C@@H](N)C1
C -1.45 0.08 -1.70
H 1.25 2.80 0.65
C 0.49 -1.36 -1.69
H -1.92 1.01 -1.40
C 1.56 2.98 3.47
N 1.80 -1.59 -1.28
H -7.77 -0.65 -4.54
N 3.07 -0.57 1.18
H 0.28 0.24 2.72
H 3.77 0.97 3.33
O 0.57 0.74 -0.57
C -0.15 -0.18 -1.30
C -2.15 -0.84 -2.48
C -3.50 -0.57 -2.87
H 0.66 -0.92 1.46
H -1.00 0.77 0.79
H 2.46 1.87 5.07
H -2.04 -2.73 -3.48
C -6.00 -0.09 -3.56
C -6.75 -0.91 -4.30
H -6.42 0.84 -3.19
H 2.34 3.29 2.78
H 0.29 -3.19 -2.78
C 0.26 2.50 0.96
H 1.49 3.76 4.23
C -1.51 -2.02 -2.87
S -0.05 3.10 2.64
C 2.99 -3.79 -1.72
H 3.02 -1.45 1.68
C 1.89 1.65 4.16
C 2.43 -2.75 -1.51
H -0.45 3.03 0.32
C 0.79 0.12 1.77
H 2.20 -0.99 -0.55
C -4.65 -0.36 -3.20
H 2.48 1.38 1.35
C 2.28 0.45 1.89
H 2.70 -0.32 3.85
C -0.20 -2.27 -2.48
H -6.36 -1.84 -4.68
C 0.07 1.00 0.76
H 4.05 -0.30 1.18
H 0.96 1.19 4.49
H 3.50 -4.71 -1.91
C 2.72 0.65 3.34

Rotational constants (GHz): 0.311, 0.129, 0.094

C#CNc1cccc(C(N)=O)c1C=C, C11H10N2O:

24
C#CNc1cccc(C(N)=O)c1C=C
H -1.18 -1.44 2.62
H -1.24 -3.33 1.19
N 0.24 1.99 -1.10
H 0.09 -4.42 1.23
C -0.91 -0.74 1.84
C -0.12 3.28 -1.08
C 1.16 -0.55 -2.48
C -0.47 4.43 -1.06
C 0.42 -0.22 -0.13
H 0.21 -0.21 -2.87
C 1.40 -0.62 -1.17
C 0.02 -1.12 0.87
N -0.25 -3.48 1.26
O 1.80 -2.71 0.74
H 2.34 -1.02 -0.82
C -1.44 0.54 1.83
C -0.14 1.07 -0.13
H -1.46 2.45 0.84
C -1.06 1.44 0.85
H -2.15 0.84 2.59
H 0.98 1.71 -1.73
H 1.91 -0.86 -3.20
C 0.62 -2.49 0.93
H -0.76 5.45 -1.04

Rotational constants (GHz): 1.307, 0.477, 0.366

C#CNc1cccc(CC(C)C)c1SCOC(F)(F)F, C14H16F3NOS:

36
C#CNc1cccc(CC(C)C)c1SCOC(F)(F)F
H 1.68 -2.50 0.64
H -3.17 2.57 -1.43
H 0.54 2.17 -1.39
O 2.19 -1.69 -1.13
H -0.93 0.58 -3.67
H 0.35 0.25 4.12
C 2.31 -2.05 -2.42
H -1.65 3.44 -1.31
F 1.15 -2.02 -3.08
H -0.57 -2.55 2.01
C -0.18 -2.46 5.15
S -0.38 -1.73 -0.29
N -0.15 -1.90 2.66
H 0.55 2.96 0.80
H 0.55 0.45 -1.75
C 0.03 -0.60 2.18
C 0.14 0.93 0.29
H -0.87 2.34 -3.52
H -0.18 -2.70 6.18
C -2.15 2.51 -1.06
H 0.70 2.54 3.23
C -1.41 1.33 -1.69
C -0.05 -0.36 0.80
H -1.93 0.41 -1.42
H -2.42 1.52 -3.60
H -2.18 2.42 0.03
F 2.80 -3.29 -2.55
C 0.49 1.72 2.55
C 0.30 0.45 3.06
C -0.18 -2.20 3.97
C -1.41 1.44 -3.21
C 0.41 1.96 1.18
C 1.26 -2.46 -0.36
F 3.15 -1.21 -3.01
C 0.03 1.22 -1.18
H 1.16 -3.46 -0.77

Rotational constants (GHz): 0.351, 0.238, 0.166

C#CNc1cccnc1CCO, C9H10N2O:

22
C#CNc1cccnc1CCO
C 2.58 -1.05 0.15
N 1.68 0.72 -1.18
H -0.97 2.09 0.09
H 1.29 -1.82 1.71
H -2.14 2.06 -2.13
H -1.66 -0.05 0.71
C 0.56 0.68 -0.46
C 0.37 -0.24 0.58
C 2.66 -0.14 -0.88
C -1.19 -1.84 3.25
H 3.40 -1.72 0.37
H 0.05 2.55 -1.28
H 3.55 -0.08 -1.50
N -0.85 -0.25 1.28
O -2.36 0.29 -1.08
H -2.92 -0.17 -1.71
C -1.04 -1.10 2.31
H -1.34 -2.48 4.08
C -1.54 1.22 -1.78
H -1.06 0.74 -2.63
C -0.48 1.72 -0.81
C 1.41 -1.11 0.90

Rotational constants (GHz): 1.052, 0.948, 0.535